Conformers of FC[C@@H]1CC[C@H](c2ccccc2)C1 (computed, gas phase, atoms numbered as in the SMILES, hydrogens last, machine-learned potential, ±0.4 kJ/mol)

{"conformer": "1", "shape": "F1-C2-C3-C4 180°; C5-C6-C7-C8 122°", "energy_above_the_lowest_kj_per_mol": 0.00}
{"conformer": "2", "shape": "F1-C2-C3-C4 -179°; C5-C6-C7-C8 48°", "energy_above_the_lowest_kj_per_mol": 3.26}